Reaction thermochemistry, computed (gas phase, 298.15 K, from a machine-learned potential, ±0.7 kcal/mol):

reaction: type, reaction enthalpy (kcal/mol), ΔG (kcal/mol), log10 K
COCC=Cc1ccccc1 + methane (C) -> C=CCOC + toluene (Cc1ccccc1): exchange of groups with methane, 7.1, 4.5, -3.3
COCC=Cc1ccccc1 + methane (C) -> styrene (C=Cc1ccccc1) + CCOC: exchange of groups with methane, 3.8, 1.7, -1.3
COCC=Cc1ccccc1 + water (O) -> COCCC(O)c1ccccc1: addition of water to the C=C bond, -10.3, 2.2, -1.6
COCC=Cc1ccccc1 + chlorine (ClCl) -> COCC=Cc1ccc(Cl)cc1 + hydrogen chloride (Cl): chlorination of the aromatic ring, -29.4, -28.8, 21.1
COCC=Cc1ccccc1 + water (O) -> COCC(O)Cc1ccccc1: addition of water to the C=C bond, -10.8, 1.1, -0.8
COCC=Cc1ccccc1 + chlorine (ClCl) -> COCC=Cc1ccccc1Cl + hydrogen chloride (Cl): chlorination of the aromatic ring, -29.0, -28.2, 20.7
COCC=Cc1ccccc1 + chlorine (ClCl) -> ClCOCC=Cc1ccccc1 + hydrogen chloride (Cl): chlorination of a saturated carbon, -33.1, -31.9, 23.4
COCC=Cc1ccccc1 + hydrogen chloride (Cl) -> COCC(Cl)Cc1ccccc1: addition of hydrogen chloride to the C=C bond, -14.6, -3.1, 2.2